Enthalpies of isomers (computed, isolated molecules, 298.15 K, ±0.2 kcal/mol)

C9H14N4O2S3:

isomer: relative enthalpy (kcal/mol)
O=S(=O)(Nc1ncns1)[C@@H]1C[C@H]2CCCN[C@H]2S1: 0.0
O=S(=O)(Nc1ncns1)[C@@H]1C[C@H]2CCCN[C@@H]2S1: 0.8
O=S(=O)(Nc1ncns1)[C@@H]1C[C@@H]2CCCN[C@H]2S1: 0.8
O=S(=O)(Nc1ncns1)[C@@H]1C[C@@H]2CCCN[C@@H]2S1: 2.3

C5H9F2NO:

C/N=C(\CCO)C(F)F: 0.0
C/N=C(/CCO)C(F)F: 0.4